Conformers of O[C@@H]1C[C@H](Cc2ccccc2)CO1 (computed, isolated molecules, atoms numbered as in the SMILES, hydrogens last, ±0.4 kJ/mol):

conformer: shape, relative energy (kJ/mol)
1: H14-O1-C2-C3 173°; C3-C4-C5-C6 -178°; C4-C5-C6-C7 107°, 0.00
2: H14-O1-C2-C3 175°; C3-C4-C5-C6 -179°; C4-C5-C6-C7 -74°, 0.08
3: H14-O1-C2-C3 173°; C3-C4-C5-C6 61°; C4-C5-C6-C7 79°, 0.14
4: H14-O1-C2-C3 175°; C3-C4-C5-C6 -61°; C4-C5-C6-C7 91°, 5.81